Computed proton affinities (isolated molecules, 298.15 K, machine-learned potential, ±0.4 kcal/mol)

**C[Si](C)(C)C1CCN1**

ion formed: atom; proton affinity (kcal/mol)
C[Si](C)(C)C1CC[NH2+]1: N; 232.4

**ClC1CCN1**

ClC1CC[NH2+]1: N; 213.9

**Clc1ccc(C2CCN2)cc1**

Clc1ccc(C2CC[NH2+]2)cc1: N; 225.7

**FC(F)(F)C1CCN1**

FC(F)(F)C1CC[NH2+]1: N; 213.2

**FC(F)(F)OC1CCN1**

FC(F)(F)OC1CC[NH2+]1: N; 214.6

**FC1CCN1**

FC1CC[NH2+]1: N; 213.3

**N#CC1CCN1**

N#CC1CC[NH2+]1: N; 208.8
[NH+]#CC1CCN1: N; 191.0

**NC1CCN1**

NC1CC[NH2+]1: N; 229.2
[NH3+]C1CCN1: N; 218.8